**Electron affinities of radicals (computed, isolated molecules, 298.15 K, from a machine-learned potential, ±0.5 kcal/mol)**

radical	anion	electron affinity (kcal/mol)
CSC1CCN([S])C(=O)C1	CSC1CCN([S-])C(=O)C1	49.8
CN(C)c1ccc([S])cn1	CN(C)c1ccc([S-])cn1	50.2
CC(=O)[C](CO)Cc1cccs1	CC(=O)[C-](CO)Cc1cccs1	50.6
COC(=O)[CH]OC(=S)CS(C)=O	COC(=O)[CH-]OC(=S)CS(C)=O	55.1
[CH2]C(=O)C(CO)Cc1cccs1	[CH2-]C(=O)C(CO)Cc1cccs1	57.6
CC(=O)C(C[O])Cc1cccs1	CC(=O)C(C[O-])Cc1cccs1	58.4
COC(=O)COC(=S)[CH]S(C)=O	COC(=O)COC(=S)[CH-]S(C)=O	67.9
C=C(COC=C[N+](=O)[O-])C([NH])=O	C=C(COC=C[N+](=O)[O-])C([NH-])=O	80.8